# Calculated isomers (gas phase, 298.15 K)

## C12H18F3N (±1.1 kJ/mol)

isomer: ΔH relative to the lowest isomer listed (kJ/mol)
- C=C[C@]12CCCC[C@@]1(C(F)(F)F)NCCC2: 0
- C=C[C@]12CCCC[C@]1(C(F)(F)F)NCCC2: 9

## C11H15N5O (±1.1 kJ/mol)

- C=C(NC(=O)N[C@H]1CC[C@H]2C[C@H]21)c1nc[nH]n1: 0
- C=C(NC(=O)N[C@H]1CC[C@@H]2C[C@@H]21)c1nc[nH]n1: 0

## C7H14N2 (±0.8 kJ/mol)

- CN(C)/C=N/CC1CC1: 0
- CN(C)/C=N\CC1CC1: 34

## C10H10O3 (±1 kJ/mol)

- COC(=O)[C@H]1O[C@@H]1c1ccccc1: 0
- COC(=O)[C@H]1O[C@H]1c1ccccc1: 5

## C8H8N4 (±2 kJ/mol)

- CCc1ncc2cncnc2n1: 0
- CCc1ncc2nccnc2n1: 15

## C14H13ClN6O3 (±1.4 kJ/mol)

- CN(/C=N/O)c1ccccc1CCOC(=O)c1nnn(C#N)c1Cl: 0
- CN(/C=N\O)c1ccccc1CCOC(=O)c1nnn(C#N)c1Cl: 7

## C10H21N3O (±1 kJ/mol)

- CN[C@]1(O[C@@H]2CC[C@H]2CN)CCNC1: 0
- CN[C@]1(O[C@H]2CC[C@@H]2CN)CCNC1: 3
- CN[C@]1(O[C@@H]2CC[C@@H]2CN)CCNC1: 7
- CN[C@]1(O[C@H]2CC[C@H]2CN)CCNC1: 9

## C6H8F2S2 (±0.8 kJ/mol)

- C=C[C@H](S/C=C\S)C(F)F: 0
- C=C[C@H](S/C=C/S)C(F)F: 6